## Letter cut from germanium, Ge20H26, heated, 1.5 ps at each temperature, calculated

temperature (K),bonds left from before heating,pieces,outcome
300,100%,1,bends but holds
700,100%,1,holds its shape
1100,100%,1,bends but holds
1600,100%,1,holds its shape
2200,100%,1,bends but holds

Relaxed (Å):
Ge (-1.00, 2.35, 4.42); Ge (-0.86, 0.55, 9.41); Ge (0.31, 0.48, 5.22); Ge (1.27, -0.26, 10.21); Ge (0.95, 3.56, 3.65); Ge (0.06, 2.66, 8.69); Ge (1.57, 1.99, 1.91); Ge (1.46, 1.71, 6.96); Ge (1.48, 1.38, 11.98); Ge (2.04, 0.23, 3.51); Ge (2.88, 0.54, 8.54); Ge (3.65, 2.44, 0.79); Ge (2.64, 3.12, 5.38); Ge (1.67, 3.23, 10.44); Ge (4.01, 0.70, -0.86); Ge (3.99, 1.37, 4.41); Ge (3.80, 2.55, 9.53); Ge (5.23, -1.00, 0.33); Ge (5.31, 2.08, 2.52); Ge (6.69, 0.24, 1.78); H (-1.95, 2.05, 3.27); H (-1.77, 3.01, 5.57); H (-1.47, -0.21, 8.24); H (-1.87, 0.62, 10.55); H (-0.42, -0.80, 5.62); H (1.39, -1.73, 10.58); H (0.78, 5.02, 3.26); H (-0.90, 3.77, 8.27); H (0.40, 1.71, 0.96); H (0.23, 1.40, 12.86); H (2.72, 1.25, 12.85); H (2.24, -1.18, 2.96); H (3.84, -0.51, 7.98); H (3.71, 3.84, 0.19); H (3.35, 4.36, 5.93); H (1.56, 4.64, 11.00); H (2.69, 0.19, -1.42); H (4.86, 1.23, -2.02); H (4.78, 0.60, 5.47); H (4.83, 2.33, 10.64); H (4.39, 3.46, 8.45); H (5.97, -1.95, -0.60); H (4.25, -1.81, 1.18); H (6.11, 3.34, 2.83); H (7.19, -0.58, 2.96); H (7.90, 0.75, 0.99)


## Stick-man cut from copper, Cu52

Root-mean-square spreads of the atoms along three axes (Å): as cut 4.9 × 3.2 × 1.1, relaxed 2.8 × 2.5 × 1.7

Energy released: 20.9 eV, error not measured


## Windmill cut from silicon carbide, C8H24Si9, heated, 1.5 ps at each temperature

| temperature (K) | bonds left from before heating | pieces | outcome |
| --- | --- | --- | --- |
| 300 | 100% | 1 | holds its shape |
| 700 | 100% | 1 | holds its shape |
| 1100 | 100% | 1 | holds its shape |
| 1600 | 100% | 1 | holds its shape |
| 2200 | 100% | 1 | holds its shape |


## Windmill cut from silicon carbide, C8H26Si9, heated, 1.5 ps at each temperature

| temperature (K) | bonds left from before heating | pieces | outcome |
| --- | --- | --- | --- |
| 300 | 100% | 1 | holds its shape |
| 700 | 100% | 1 | holds its shape |
| 1100 | 100% | 1 | holds its shape |
| 1600 | 100% | 1 | holds its shape |
| 2200 | 100% | 1 | holds its shape |

Relaxed (Å):
C -1.07 1.04 -5.49
C -1.05 1.11 -1.03
Si -0.07 -0.11 -4.41
Si -0.01 0.02 0.07
Si 0.24 2.14 -6.27
Si -0.01 2.11 -2.22
C 1.04 -1.11 -5.54
C 1.18 -0.99 -0.97
C 1.12 1.14 -7.60
C 1.01 0.98 -3.31
Si 2.17 -0.06 -6.60
Si 2.16 0.00 -2.21
Si 2.17 2.21 -8.72
Si 1.89 2.06 -4.59
C 3.21 1.07 -5.50
C 3.35 3.21 -7.68
Si 4.36 2.16 -6.50
H -1.65 0.50 -6.24
H -1.77 1.63 -4.89
H -1.75 0.49 -1.59
H -1.64 1.79 -0.40
H -0.92 -1.01 -3.58
H 0.78 0.88 0.99
H -0.86 -0.87 0.89
H -0.27 3.44 -6.76
H 0.90 2.98 -1.44
H -0.86 2.99 -3.06
H 0.41 -1.73 -6.20
H 1.65 -1.80 -4.95
H 0.60 -1.74 -1.52
H 1.86 -1.53 -0.31
H 0.39 0.60 -8.21
H 3.02 -0.91 -7.47
H 3.07 0.93 -1.50
H 3.00 -0.91 -3.02
H 2.95 1.36 -9.65
H 1.30 3.10 -9.53
H 2.41 3.31 -3.98
H 3.81 0.48 -4.80
H 2.79 3.95 -7.11
H 4.03 3.76 -8.33
H 5.15 3.01 -5.59
H 5.29 1.32 -7.28